Calculated electron affinities of radicals (isolated molecules, 298.15 K, ±2 kJ/mol):

radical: anion; electron affinity (kJ/mol)
O=C([CH]F)Nc1cccc(-c2ccccc2)c1: O=C([CH-]F)Nc1cccc(-c2ccccc2)c1; 182.7
O=C([CH]F)Nc1cccc(C(=O)O)c1: O=C([CH-]F)Nc1cccc(C(=O)O)c1; 193.1
O=C([CH]CO)Nc1ccccc1: O=C([CH-]CO)Nc1ccccc1; 206.1
O=C([CH]Cl)Nc1cccc(Cc2ccccc2)c1: O=C([CH-]Cl)Nc1cccc(Cc2ccccc2)c1; 206.3
O=C([CH]Cc1ccccc1)Nc1cccc(S)c1: O=C([CH-]Cc1ccccc1)Nc1cccc(S)c1; 207.5
O=C([CH]Cl)Nc1cccc(-c2ccccc2)c1: O=C([CH-]Cl)Nc1cccc(-c2ccccc2)c1; 207.8
O=C([CH]Cc1ccccc1)Nc1cccc(Cl)c1: O=C([CH-]Cc1ccccc1)Nc1cccc(Cl)c1; 208.5
O=C([CH]Cl)Nc1cccc(O)c1: O=C([CH-]Cl)Nc1cccc(O)c1; 209.3
O=C([CH]Cl)Nc1cccc(CO)c1: O=C([CH-]Cl)Nc1cccc(CO)c1; 211.9
O=C([CH]Cl)Nc1cccc(Cl)c1: O=C([CH-]Cl)Nc1cccc(Cl)c1; 217.8
O=C([CH]Cl)Nc1cccc(Br)c1: O=C([CH-]Cl)Nc1cccc(Br)c1; 219.3
[O]Cc1cccc(NC(=O)CCl)c1: O=C(CCl)Nc1cccc(C[O-])c1; 230.3
O=C([CH]Cl)Nc1cccc([N+](=O)[O-])c1: O=C([CH-]Cl)Nc1cccc([N+](=O)[O-])c1; 237.2
O=C(CCc1ccccc1)Nc1cccc([S])c1: O=C(CCc1ccccc1)Nc1cccc([S-])c1; 244.3
[O]c1cccc(NC(=O)CCl)c1: O=C(CCl)Nc1cccc([O-])c1; 252.8
O=C(CCc1ccccc1)[N]c1cccc(S)c1: O=C(CCc1ccccc1)[N-]c1cccc(S)c1; 274.2
O=C(CCc1ccccc1)[N]c1cccc(Cl)c1: O=C(CCc1ccccc1)[N-]c1cccc(Cl)c1; 287.6
O=C(CCO)[N]c1ccccc1: O=C(CCO)[N-]c1ccccc1; 290.1
O=C(CCl)[N]c1cccc(-c2ccccc2)c1: O=C(CCl)[N-]c1cccc(-c2ccccc2)c1; 294.2
O=C(CCl)[N]c1cccc(O)c1: O=C(CCl)[N-]c1cccc(O)c1; 294.2
O=C(CF)[N]c1cccc(-c2ccccc2)c1: O=C(CF)[N-]c1cccc(-c2ccccc2)c1; 294.3
O=C(CCl)[N]c1cccc(Cc2ccccc2)c1: O=C(CCl)[N-]c1cccc(Cc2ccccc2)c1; 294.5
O=C(CCl)[N]c1cccc(CO)c1: O=C(CCl)[N-]c1cccc(CO)c1; 297.5
O=C(CCl)[N]c1cccc(Br)c1: O=C(CCl)[N-]c1cccc(Br)c1; 311.9
O=C(CCl)[N]c1cccc(Cl)c1: O=C(CCl)[N-]c1cccc(Cl)c1; 312.4
O=C(CF)[N]c1cccc(C(=O)O)c1: O=C(CF)[N-]c1cccc(C(=O)O)c1; 317.8
O=C(CCl)[N]c1cccc([N+](=O)[O-])c1: O=C(CCl)[N-]c1cccc([N+](=O)[O-])c1; 338.2
[O]C(=O)c1cccc(NC(=O)CF)c1: O=C(CF)Nc1cccc(C(=O)[O-])c1; 367.4